Distorted molecules: calculated positions (Å), displacements from the relaxed shape (Å), forces (meV/Å, ±9) and work on the way back, half of force times distance (meV); atoms in the order of the SMILES, hydrogens last

# O=C(O)CCSCO

| atom | x (Å) | y (Å) | z (Å) | dx (Å) | dy (Å) | dz (Å) | Fx (meV/Å) | Fy (meV/Å) | Fz (meV/Å) | work (meV) |
| --- | --- | --- | --- | --- | --- | --- | --- | --- | --- | --- |
| O1 | 0.078 | -1.586 | 0.399 | -0.034 | 0.062 | 0.010 | 4005 | -2565 | 1488 | 140 |
| C2 | -0.937 | -1.225 | -0.043 | -0.024 | -0.043 | 0.004 | -361 | 4925 | 1403 | 99 |
| O3 | -1.721 | -1.876 | -0.783 | 0.032 | 0.026 | 0.023 | -3040 | -1164 | -2157 | 89 |
| C4 | -1.396 | 0.188 | 0.253 | 0.041 | -0.014 | 0.050 | -556 | 1230 | -2300 | 78 |
| C5 | -0.412 | 1.235 | 0.824 | 0.017 | 0.094 | -0.022 | 1834 | -4939 | 508 | 222 |
| S6 | 0.733 | 2.014 | -0.305 | 0.023 | 0.036 | -0.026 | 220 | -552 | -21 | 7 |
| C7 | 1.860 | 0.575 | -0.752 | 0.027 | -0.046 | -0.010 | -764 | 564 | 929 | 28 |
| O8 | 2.424 | -0.039 | 0.391 | -0.021 | -0.019 | 0.057 | 5252 | 6466 | -3747 | 223 |
| H9 | -1.420 | -2.763 | -0.910 | -0.053 | 0.020 | -0.021 | 490 | -989 | -81 | 22 |
| H10 | -2.241 | 0.116 | 0.884 | 0.062 | 0.045 | 0.025 | -919 | -149 | 930 | 20 |
| H11 | -1.823 | 0.579 | -0.694 | -0.004 | -0.027 | 0.040 | 144 | -146 | 349 | -9 |
| H12 | -0.953 | 1.954 | 1.307 | 0.007 | -0.004 | -0.024 | -1259 | 1991 | 1127 | 22 |
| H13 | 0.120 | 0.579 | 1.647 | -0.027 | -0.049 | 0.032 | -395 | 1758 | -1320 | 59 |
| H14 | 1.250 | -0.131 | -1.364 | -0.054 | -0.043 | 0.015 | 876 | 514 | 300 | 32 |
| H15 | 2.616 | 1.165 | -1.289 | 0.014 | 0.050 | 0.046 | -79 | -900 | -32 | 24 |
| H16 | 1.892 | -0.644 | 0.662 | 0.063 | 0.055 | 0.030 | -5449 | -6044 | 2624 | 298 |

Sum of the work: 1355 meV. Energy above the relaxed shape: 1286 meV

# O=CCOC(=O)OCCC(=O)O

| atom | x (Å) | y (Å) | z (Å) | dx (Å) | dy (Å) | dz (Å) | Fx (meV/Å) | Fy (meV/Å) | Fz (meV/Å) | work (meV) |
| --- | --- | --- | --- | --- | --- | --- | --- | --- | --- | --- |
| O1 | -0.095 | 2.889 | 0.723 | 0.008 | 0.001 | 0.033 | 578 | -152 | -115 | 0 |
| C2 | -1.277 | 3.042 | 0.774 | 0.013 | -0.015 | -0.002 | -1062 | 874 | 124 | 14 |
| C3 | -2.249 | 1.998 | 1.294 | 0.004 | -0.012 | 0.014 | -415 | 1131 | -1755 | 20 |
| O4 | -1.585 | 0.859 | 1.656 | 0.005 | 0.035 | -0.010 | 715 | -1777 | 774 | 33 |
| C5 | -1.134 | 0.131 | 0.642 | -0.010 | 0.017 | 0.012 | 1054 | -1334 | -934 | 22 |
| O6 | -1.338 | 0.309 | -0.524 | 0.019 | -0.030 | 0.004 | -634 | 730 | -415 | 18 |
| O7 | -0.377 | -0.898 | 1.059 | 0.014 | -0.018 | -0.054 | -1580 | 2005 | 3568 | 125 |
| C8 | 0.187 | -1.722 | 0.150 | -0.022 | -0.003 | 0.039 | 397 | -247 | -3711 | 76 |
| C9 | 1.410 | -1.047 | -0.452 | -0.021 | -0.008 | 0.018 | 921 | -578 | -260 | 10 |
| C10 | 2.154 | -1.938 | -1.438 | 0.024 | 0.001 | 0.008 | -475 | 2149 | 1534 | -2 |
| O11 | 1.826 | -3.025 | -1.740 | 0.052 | 0.024 | 0.007 | -790 | -2621 | -750 | 55 |
| O12 | 3.229 | -1.340 | -1.932 | 0.001 | 0.019 | 0.030 | 1401 | -826 | -1677 | 32 |
| H13 | -1.772 | 4.012 | 0.479 | -0.009 | 0.000 | -0.007 | 319 | -547 | 78 | 2 |
| H14 | -2.744 | 2.390 | 2.156 | 0.012 | 0.006 | -0.013 | -321 | 194 | 620 | 5 |
| H15 | -3.003 | 1.835 | 0.492 | -0.006 | 0.018 | -0.012 | 372 | -51 | 477 | 4 |
| H16 | 0.484 | -2.639 | 0.598 | 0.008 | -0.008 | -0.036 | -47 | -649 | 678 | 10 |
| H17 | -0.538 | -1.926 | -0.673 | -0.018 | 0.019 | -0.011 | 544 | -109 | 580 | 9 |
| H18 | 1.160 | -0.155 | -0.997 | 0.007 | -0.037 | -0.014 | -310 | 501 | -106 | 10 |
| H19 | 2.124 | -0.757 | 0.322 | -0.009 | 0.009 | 0.004 | -121 | 3 | 35 | -1 |
| H20 | 3.596 | -2.004 | -2.602 | -0.013 | -0.007 | -0.022 | -545 | 1304 | 1253 | 15 |

Sum of the work: 457 meV. Energy above the relaxed shape: 450 meV

# CC(=O)O[C@H]1[C@H]2CCC[C@H]21

| atom | x (Å) | y (Å) | z (Å) | dx (Å) | dy (Å) | dz (Å) | Fx (meV/Å) | Fy (meV/Å) | Fz (meV/Å) | work (meV) |
| --- | --- | --- | --- | --- | --- | --- | --- | --- | --- | --- |
| C1 | 0.178 | -1.728 | -2.659 | 0.072 | 0.037 | -0.059 | -4534 | -763 | 2010 | 237 |
| C2 | 0.007 | -0.342 | -2.169 | -0.001 | 0.007 | -0.050 | -259 | 796 | 985 | 22 |
| O3 | 0.462 | 0.652 | -2.653 | -0.021 | 0.040 | 0.010 | 305 | 347 | -665 | 0 |
| O4 | -0.717 | -0.287 | -1.006 | -0.026 | -0.003 | -0.043 | -465 | -1 | -97 | -8 |
| C5 | -0.886 | 1.015 | -0.430 | -0.093 | 0.001 | -0.021 | 3792 | -2736 | 3360 | 213 |
| C6 | -1.093 | 1.149 | 1.070 | -0.012 | 0.017 | 0.023 | 1719 | -1962 | -1787 | 48 |
| C7 | -0.869 | -0.076 | 1.931 | 0.000 | 0.006 | 0.003 | -790 | -1939 | -1830 | 9 |
| C8 | 0.569 | -0.604 | 1.657 | 0.028 | 0.003 | 0.054 | -1499 | 108 | -3948 | 127 |
| C9 | 1.343 | 0.575 | 1.047 | 0.028 | -0.016 | 0.025 | -1487 | 1727 | 2415 | 4 |
| C10 | 0.276 | 1.529 | 0.499 | 0.004 | -0.021 | 0.011 | -1338 | 49 | -15 | 3 |
| H11 | -0.870 | -2.255 | -2.608 | 0.005 | -0.020 | -0.016 | 1631 | 1129 | -312 | 5 |
| H12 | 0.665 | -2.297 | -1.931 | -0.085 | 0.031 | -0.004 | 1377 | -764 | 901 | 72 |
| H13 | 0.519 | -1.823 | -3.612 | -0.006 | -0.047 | -0.012 | 1284 | 9 | -2356 | -10 |
| H14 | -1.253 | 1.732 | -1.019 | 0.013 | 0.017 | 0.062 | -1524 | 2297 | -2361 | 64 |
| H15 | -1.812 | 1.853 | 1.296 | 0.006 | -0.010 | -0.050 | -1289 | 1326 | 895 | 33 |
| H16 | -0.931 | 0.225 | 2.914 | -0.002 | -0.014 | -0.055 | -153 | 701 | 2334 | 69 |
| H17 | -1.663 | -0.906 | 1.812 | -0.032 | -0.059 | 0.035 | 1195 | 1280 | -37 | 58 |
| H18 | 0.538 | -1.370 | 0.823 | 0.062 | 0.033 | -0.043 | -209 | 539 | 1178 | 23 |
| H19 | 1.003 | -1.035 | 2.481 | -0.030 | -0.021 | -0.004 | 1057 | -862 | 1936 | 11 |
| H20 | 1.963 | 0.362 | 0.247 | -0.066 | 0.076 | -0.009 | 1672 | -886 | -1168 | 84 |
| H21 | 1.900 | 1.099 | 1.893 | 0.023 | -0.002 | 0.088 | -471 | -407 | -1318 | 63 |
| H22 | 0.545 | 2.570 | 0.393 | 0.006 | -0.019 | 0.032 | -17 | 14 | -122 | 2 |

Sum of the work: 1126 meV. Energy above the relaxed shape: 1145 meV